Heats of reaction (computed, gas phase, 298.15 K, ±3 kJ/mol):

reaction	ΔH (kJ/mol)
C=Cc1cccc(CC)c1 + hydrogen bromide (Br) -> CCc1cccc(CCBr)c1	-64
CCc1cccc(CCBr)c1[N+](=O)[O-] + water (O) -> CCc1cccc(CCBr)c1 + nitric acid (O[N+](=O)[O-])	116
CCc1cccc(CCBr)c1Cl + hydrogen chloride (Cl) -> CCc1cccc(CCBr)c1 + chlorine (ClCl)	126
CCc1cccc(CCCl)c1 + hydrogen bromide (Br) -> CCc1cccc(CCBr)c1 + hydrogen chloride (Cl)	-9
CCc1cccc(CCC(N)=O)c1 -> CCc1cccc(CCC#N)c1 + water (O)	74
CCc1cccc(CCC#N)c1[N+](=O)[O-] + water (O) -> CCc1cccc(CCC#N)c1 + nitric acid (O[N+](=O)[O-])	117
CCc1cccc(CC(Cl)C#N)c1 + hydrogen chloride (Cl) -> CCc1cccc(CCC#N)c1 + chlorine (ClCl)	102
acetonitrile (CC#N) + CCc1cccc(CC)c1 -> CCc1cccc(CCC#N)c1 + methane (C)	-10